## Bonds broken and formed (computed, isolated molecules, 298.15 K, bond dissociation enthalpies in kJ/mol, machine-learned potential, ±2 kJ/mol)

CC(=O)C(=O)C(C)(C)C + OO -> CC(=O)C(=O)O + CC(C)(C)O; broken C-C in CC(=O)C(=O)C(C)(C)C 331.8, O-O in OO 209.5; formed C-O in CC(=O)C(=O)O 451.9, C-O in CC(C)(C)O 402.1; ΔH 541.3 - 854.0 = -312.7 kJ/mol